**Computed electron affinities of radicals (gas phase, 298.15 K, ±3 kJ/mol)**

radical: anion, electron affinity (kJ/mol)
O=C([CH]c1ccc(Cl)cc1)CC(O)B(O)O: O=C([CH-]c1ccc(Cl)cc1)CC(O)B(O)O, 276
O=C([CH]C(O)B(O)O)Cc1ccc(Cl)cc1: O=C([CH-]C(O)B(O)O)Cc1ccc(Cl)cc1, 258
[O]B(O)C(O)CC(=O)Cc1ccc(Cl)cc1: O=C(Cc1ccc(Cl)cc1)CC(O)B([O-])O, 370